Computed bonds broken and formed (isolated molecules, 298.15 K, bond dissociation enthalpies in kJ/mol, ±2 kJ/mol)

C=CCC=CCS(C)=O + hydrogen fluoride (F) -> CS(=O)CC=CF + propene (C=CC); broken C-C in C=CCC=CCS(C)=O 362, F-H in hydrogen fluoride (F) 570; formed C-F in CS(=O)CC=CF 521, C-H in propene (C=CC) 366; ΔH 932 - 887 = 45 kJ/mol

C#CCS(=O)(=O)NCN + hydrogen ([H][H]) -> methylamine (CN) + C#CCS(N)(=O)=O; broken C-N in C#CCS(=O)(=O)NCN 360, H-H in hydrogen ([H][H]) 435; formed C-H in methylamine (CN) 388, N-H in C#CCS(N)(=O)=O 448; ΔH 795 - 836 = -41 kJ/mol